Calculated effects of one substituent (gas phase, 298.15 K, from a machine-learned potential, ±0.7 kcal/mol)

Bond dissociation enthalpy

substituent      molecule                    product                             bond dissociation enthalpy (kcal/mol)
carbamoyl        NCCCc1cccc(C(N)=O)c1        NCCCc1cc[c]c(C(N)=O)c1 + [H]        111.0
ethyl            CCc1cccc(CCCN)c1            CCc1[c]ccc(CCCN)c1 + [H]            112.7
formyl           NCCCc1cccc(C=O)c1           NCCCc1cc[c]c(C=O)c1 + [H]           114.3
amino            NCCCc1cccc(N)c1             NCCCc1cc[c]c(N)c1 + [H]             113.3
H                NCCCc1ccccc1                NCCCc1cc[c]cc1 + [H]                112.8
chloro           NCCCc1cccc(Cl)c1            NCCCc1cc[c]c(Cl)c1 + [H]            114.6
acetoxy          CC(=O)Oc1cccc(CCCN)c1       CC(=O)Oc1[c]ccc(CCCN)c1 + [H]       114.8
dimethylamino    CN(C)c1cccc(CCCN)c1         CN(C)c1[c]ccc(CCCN)c1 + [H]         111.4
methylsulfonyl   CS(=O)(=O)c1cccc(CCCN)c1    CS(=O)(=O)c1[c]ccc(CCCN)c1 + [H]    114.8
nitro            NCCCc1cccc([N+](=O)[O-])c1  NCCCc1cc[c]c([N+](=O)[O-])c1 + [H]  115.6
cyano            N#Cc1cccc(CCCN)c1           N#Cc1[c]ccc(CCCN)c1 + [H]           114.6
acetyl           CC(=O)c1cccc(CCCN)c1        CC(=O)c1[c]ccc(CCCN)c1 + [H]        112.1
hydroxymethyl    NCCCc1cccc(CO)c1            NCCCc1cc[c]c(CO)c1 + [H]            113.4
hydroxy          NCCCc1cccc(O)c1             NCCCc1cc[c]c(O)c1 + [H]             113.7
methoxy          COc1cccc(CCCN)c1            COc1[c]ccc(CCCN)c1 + [H]            113.0
methoxycarbonyl  COC(=O)c1cccc(CCCN)c1       COC(=O)c1[c]ccc(CCCN)c1 + [H]       113.8
benzyl           NCCCc1cccc(Cc2ccccc2)c1     NCCCc1cc[c]c(Cc2ccccc2)c1 + [H]     112.7
fluoro           NCCCc1cccc(F)c1             NCCCc1cc[c]c(F)c1 + [H]             115.3
acetamido        CC(=O)Nc1cccc(CCCN)c1       CC(=O)Nc1[c]ccc(CCCN)c1 + [H]       113.2
bromo            NCCCc1cccc(Br)c1            NCCCc1cc[c]c(Br)c1 + [H]            114.2
tert-butyl       CC(C)(C)c1cccc(CCCN)c1      CC(C)(C)c1[c]ccc(CCCN)c1 + [H]      111.5
mercapto         NCCCc1cccc(S)c1             NCCCc1cc[c]c(S)c1 + [H]             113.5
carboxy          NCCCc1cccc(C(=O)O)c1        NCCCc1cc[c]c(C(=O)O)c1 + [H]        114.0
methyl           Cc1cccc(CCCN)c1             Cc1[c]ccc(CCCN)c1 + [H]             112.6
isopropyl        CC(C)c1cccc(CCCN)c1         CC(C)c1[c]ccc(CCCN)c1 + [H]         112.1
methylthio       CSc1cccc(CCCN)c1            CSc1[c]ccc(CCCN)c1 + [H]            111.5
vinyl            C=Cc1cccc(CCCN)c1           C=Cc1[c]ccc(CCCN)c1 + [H]           112.3
phenyl           NCCCc1cccc(-c2ccccc2)c1     NCCCc1cc[c]c(-c2ccccc2)c1 + [H]     112.6
aminomethyl      NCCCc1cccc(CN)c1            NCCCc1cc[c]c(CN)c1 + [H]            112.6
cyclopropyl      NCCCc1cccc(C2CC2)c1         NCCCc1cc[c]c(C2CC2)c1 + [H]         113.0
trifluoromethyl  NCCCc1cccc(C(F)(F)F)c1      NCCCc1cc[c]c(C(F)(F)F)c1 + [H]      114.3
ethynyl          C#Cc1cccc(CCCN)c1           C#Cc1[c]ccc(CCCN)c1 + [H]           114.1

Hydrolysis of the C(=O)-N bond with O

substituent      molecule                            product                                 reaction enthalpy (kcal/mol)
hydroxy          CC(C)c1cccc(NC(=O)CO)c1             CC(C)c1cccc(N)c1 + O=C(O)CO             3.3
chloro           CC(C)c1cccc(NC(=O)CCl)c1            CC(C)c1cccc(N)c1 + O=C(O)CCl            6.5
formyl           CC(C)c1cccc(NC(=O)CC=O)c1           CC(C)c1cccc(N)c1 + O=CCC(=O)O           5.2
fluoro           CC(C)c1cccc(NC(=O)CF)c1             CC(C)c1cccc(N)c1 + O=C(O)CF             6.8
trifluoromethyl  CC(C)c1cccc(NC(=O)CC(F)(F)F)c1      CC(C)c1cccc(N)c1 + O=C(O)CC(F)(F)F      3.9
cyclopropyl      CC(C)c1cccc(NC(=O)CC2CC2)c1         CC(C)c1cccc(N)c1 + O=C(O)CC1CC1         2.9
mercapto         CC(C)c1cccc(NC(=O)CS)c1             CC(C)c1cccc(N)c1 + O=C(O)CS             5.3
carboxy          CC(C)c1cccc(NC(=O)CC(=O)O)c1        CC(C)c1cccc(N)c1 + O=C(O)CC(=O)O        5.8
H                CC(=O)Nc1cccc(C(C)C)c1              CC(=O)O + CC(C)c1cccc(N)c1              1.8
cyano            CC(C)c1cccc(NC(=O)CC#N)c1           CC(C)c1cccc(N)c1 + N#CCC(=O)O           6.1
methylthio       CSCC(=O)Nc1cccc(C(C)C)c1            CC(C)c1cccc(N)c1 + CSCC(=O)O            5.6
tert-butyl       CC(C)c1cccc(NC(=O)CC(C)(C)C)c1      CC(C)(C)CC(=O)O + CC(C)c1cccc(N)c1      2.6
nitro            CC(C)c1cccc(NC(=O)C[N+](=O)[O-])c1  CC(C)c1cccc(N)c1 + O=C(O)C[N+](=O)[O-]  6.2
ethynyl          C#CCC(=O)Nc1cccc(C(C)C)c1           C#CCC(=O)O + CC(C)c1cccc(N)c1           6.0
isopropyl        CC(C)CC(=O)Nc1cccc(C(C)C)c1         CC(C)CC(=O)O + CC(C)c1cccc(N)c1         2.4
methoxy          COCC(=O)Nc1cccc(C(C)C)c1            CC(C)c1cccc(N)c1 + COCC(=O)O            6.4
aminomethyl      CC(C)c1cccc(NC(=O)CCN)c1            CC(C)c1cccc(N)c1 + NCCC(=O)O            3.9
dimethylamino    CC(C)c1cccc(NC(=O)CN(C)C)c1         CC(C)c1cccc(N)c1 + CN(C)CC(=O)O         5.8
acetyl           CC(=O)CC(=O)Nc1cccc(C(C)C)c1        CC(=O)CC(=O)O + CC(C)c1cccc(N)c1        5.4
vinyl            C=CCC(=O)Nc1cccc(C(C)C)c1           C=CCC(=O)O + CC(C)c1cccc(N)c1           3.2
methoxycarbonyl  COC(=O)CC(=O)Nc1cccc(C(C)C)c1       CC(C)c1cccc(N)c1 + COC(=O)CC(=O)O       5.5
methyl           CCC(=O)Nc1cccc(C(C)C)c1             CC(C)c1cccc(N)c1 + CCC(=O)O             1.8
acetoxy          CC(=O)OCC(=O)Nc1cccc(C(C)C)c1       CC(=O)OCC(=O)O + CC(C)c1cccc(N)c1       4.0
ethyl            CCCC(=O)Nc1cccc(C(C)C)c1            CC(C)c1cccc(N)c1 + CCCC(=O)O            1.9
bromo            CC(C)c1cccc(NC(=O)CBr)c1            CC(C)c1cccc(N)c1 + O=C(O)CBr            6.4
hydroxymethyl    CC(C)c1cccc(NC(=O)CCO)c1            CC(C)c1cccc(N)c1 + O=C(O)CCO            2.7
amino            CC(C)c1cccc(NC(=O)CN)c1             CC(C)c1cccc(N)c1 + NCC(=O)O             4.6
methylsulfonyl   CC(C)c1cccc(NC(=O)CS(C)(=O)=O)c1    CC(C)c1cccc(N)c1 + CS(=O)(=O)CC(=O)O    6.9